Calculated bonds broken and formed (gas phase, 298.15 K, bond dissociation enthalpies in kcal/mol, from a machine-learned potential, ±0.6 kcal/mol)

CCc1cc2c(n1C(C)(C)C)OCC2 + hydrogen chloride (Cl) → CCc1c(Cl)c2c(n1C(C)(C)C)OCC2 + hydrogen ([H][H]); broken C-H in CCc1cc2c(n1C(C)(C)C)OCC2 117.1, Cl-H in hydrogen chloride (Cl) 103.0; formed C-Cl in CCc1c(Cl)c2c(n1C(C)(C)C)OCC2 101.3, H-H in hydrogen ([H][H]) 104.1; ΔH 220.1 - 205.4 = 14.7 kcal/mol

CC(O)=Cc1ccc(C#N)cc1 + hydrogen bromide (Br) → N#Cc1ccc(C=C(O)Br)cc1 + methane (C); broken C-C in CC(O)=Cc1ccc(C#N)cc1 103.0, Br-H in hydrogen bromide (Br) 87.2; formed C-Br in N#Cc1ccc(C=C(O)Br)cc1 78.7, C-H in methane (C) 104.7; ΔH 190.2 - 183.4 = 6.8 kcal/mol